**Geometry, calculated (gas phase, Å, at the energy minimum)**

31
C10H15BN2O3
C 1.802 1.849 0.169
C 1.202 -0.669 0.184
H -0.778 -2.622 -0.928
N 0.384 2.586 1.693
H -0.112 3.181 2.330
C 1.261 -2.372 -1.706
H -0.048 -0.554 -3.055
H 1.719 3.987 0.812
C -0.276 -2.346 -1.852
H 2.155 -1.040 0.574
H 1.687 -3.050 -0.967
O -1.605 -0.584 2.228
H 2.598 1.823 -0.556
H -3.497 0.180 0.480
H 0.436 -1.305 0.632
B -0.976 0.606 2.451
O -2.981 0.614 -0.205
C 1.014 0.754 0.612
C -1.243 0.065 -1.441
N -2.083 -0.392 -0.598
H -2.068 0.911 4.023
H -1.298 1.110 -1.737
O -1.350 1.335 3.550
H 1.752 -2.534 -2.665
C 1.382 2.966 0.857
H 1.979 -0.237 -1.777
H -0.723 -2.896 -2.675
C 1.221 -0.875 -1.324
C -0.188 -0.814 -2.005
H -1.484 -0.914 1.331
C 0.122 1.237 1.565
SMILES: O/N=C/[C@@H]1CC[C@@H]1Cc1cc[nH]c1B(O)O

31
C10H15BN2O3
H 0.611 -3.450 0.189
N -2.511 -0.156 1.889
O 2.054 3.498 0.283
H 0.875 -1.736 -1.612
C -1.111 -1.434 0.431
C 0.515 -2.723 0.996
C 1.115 -0.953 -0.888
C 1.005 1.633 -0.967
H 2.204 -0.980 -0.774
H -1.422 -1.825 -0.542
H -3.584 1.005 2.876
H 0.320 3.527 -1.570
C -0.953 -2.576 1.454
H 2.694 0.418 0.685
N 0.254 2.533 -1.694
H 0.710 -0.566 1.203
C 0.654 0.367 -1.429
H 2.689 3.739 0.961
O 2.794 1.352 0.870
O -3.197 1.067 2.001
C -1.923 -0.235 0.762
H -1.989 0.582 0.045
H -1.198 2.430 -3.243
H -0.800 -0.245 -3.008
B 1.988 2.145 0.102
C -0.544 1.891 -2.582
H 1.268 -2.929 1.754
H -1.611 -3.435 1.350
C -0.321 0.536 -2.442
H -1.023 -2.191 2.468
C 0.436 -1.289 0.429
SMILES: O/N=C/[C@@H]1CC[C@H]1Cc1cc[nH]c1B(O)O

38
C12H18F3NO4
C 0.283 2.818 -0.598
O 1.407 -3.284 -1.409
H -2.719 3.506 2.073
H 2.415 -2.279 0.942
C 0.666 -1.065 0.502
O -1.378 0.989 0.829
C -1.863 3.340 1.425
H 0.995 -2.680 1.889
H -0.873 -4.243 -0.964
C -0.585 -3.535 -0.191
H -0.958 3.238 2.020
H -0.999 -3.865 0.770
N 1.089 3.602 -0.001
O -1.133 -2.291 -0.561
H -2.977 2.038 0.074
H -2.561 4.714 -0.142
H -1.249 -1.542 1.358
O 2.404 3.121 -0.100
F 3.327 -4.316 -0.937
C 1.333 -2.377 0.894
H -1.133 0.253 -1.098
H 1.054 -0.722 -0.460
C -1.949 2.198 0.418
C -0.834 -1.267 0.377
F 2.937 -3.531 -2.908
F 3.351 -2.197 -1.278
H 0.666 1.923 -1.085
H 2.907 3.797 0.358
H 0.868 -0.289 1.239
C -1.629 4.300 0.236
C -1.552 -0.036 -0.126
C 2.724 -3.332 -1.618
H -0.899 5.091 0.371
C 0.924 -3.489 -0.060
H -1.546 3.040 -1.641
H -2.615 -0.258 -0.267
C -1.181 3.089 -0.615
H 1.283 -4.458 0.286
SMILES: O/N=C/[C@@H]1CC[C@@H]1OC[C@@H]1CC[C@H](OC(F)(F)F)CO1

38
C12H18F3NO4
F 4.619 -3.761 -1.466
H -1.040 1.218 4.328
H 2.240 -1.313 1.735
F 5.144 -2.000 -2.591
C -3.735 1.606 -0.946
C 2.668 -2.238 -0.137
H -3.003 0.705 1.760
C 4.603 -2.419 -1.462
C -0.088 0.984 -0.481
O -1.457 0.693 -0.707
C -2.548 2.570 0.602
H 0.384 1.346 -1.401
O -1.653 0.886 3.669
H 0.765 -3.026 0.375
N -1.639 1.909 2.704
H -0.563 -1.665 -1.201
C -2.239 1.852 -0.750
H -3.998 0.625 -0.554
C -4.005 2.724 0.086
C 0.484 -1.417 -1.030
H 0.120 -0.600 0.928
O 1.941 0.054 0.216
H 0.909 -1.074 -1.975
H 3.178 -3.064 0.361
C 0.582 -0.289 -0.020
H -4.152 3.692 -0.387
C -2.434 1.633 1.748
C 1.254 -2.630 -0.519
H -4.141 1.715 -1.948
H -4.799 2.558 0.810
O 3.373 -1.921 -1.365
H 1.286 -3.428 -1.259
H 3.683 -0.660 0.926
H -1.992 3.479 0.817
F 5.401 -2.043 -0.449
C 2.669 -1.018 0.767
H 0.025 1.747 0.295
H -1.840 2.568 -1.477
SMILES: O/N=C/[C@@H]1CC[C@@H]1OC[C@H]1CC[C@@H](OC(F)(F)F)CO1

30
C9H13FN2O4S
H 0.394 2.474 -1.029
C 0.201 1.710 1.426
C 1.338 -2.043 -1.337
F 1.313 -0.592 0.998
O -0.747 -1.475 0.826
S -2.427 0.213 2.077
C 0.119 -0.544 0.280
H 1.010 0.487 -2.775
O -2.603 0.280 -0.597
C 0.427 -0.878 -1.173
C -0.018 1.473 -1.104
C -1.940 0.912 0.469
H -1.666 -2.005 2.544
O 1.019 3.478 2.439
H 1.535 -4.682 -2.662
O 1.944 -4.009 -2.115
H 0.314 1.259 2.407
H -0.336 -0.845 2.744
H -2.284 1.945 0.482
N 0.950 -3.025 -2.049
H -0.520 -1.100 -1.666
C -1.186 -1.128 2.125
N 0.537 2.924 1.248
C 0.966 0.457 -1.689
H 2.321 -2.041 -0.874
H 1.972 0.621 -1.300
H -2.571 -0.668 -0.436
H 1.253 4.370 2.175
H -0.911 1.507 -1.724
C -0.402 0.924 0.293
SMILES: O/N=C/[C@@H]1CC[C@@]2(/C=N/O)[C@@H](O)SCO[C@@]12F